Enthalpies of homolysis, computed (gas phase, 298.15 K, ±0.5 kcal/mol):

C=CCOCC=CCC:

bond	radicals formed	enthalpy of homolysis (kcal/mol)
C-C	vinyl radical ([CH]=C) + [CH2]OCC=CCC	96.6
C-O	allyl radical ([CH2]C=C) + CCC=CC[O]	70.6
C-O	C=CC[O] + [CH2]C=CCC	70.9
C-C	[CH2]OCC=C + [CH]=CCC	97.8
C-C	[CH]=CCOCC=C + ethyl radical ([CH2]C)	100.6
C-C	[CH2]C=CCOCC=C + methyl radical ([CH3])	75.2
C-H	[CH]=CCOCC=CCC + hydrogen atom ([H])	110.9
C-H	C=[C]COCC=CCC + hydrogen atom ([H])	109.1
C-H	C=C[CH]OCC=CCC + hydrogen atom ([H])	80.5
C-H	C=CCO[CH]C=CCC + hydrogen atom ([H])	81.1
C-H	C=CCOC[C]=CCC + hydrogen atom ([H])	109.6
C-H	C=CCOCC=[C]CC + hydrogen atom ([H])	108.0
C-H	C=CCOCC=C[CH]C + hydrogen atom ([H])	84.9
C-H	[CH2]CC=CCOCC=C + hydrogen atom ([H])	101.4

C=CCOCC=CCF:

bond	radicals formed	enthalpy of homolysis (kcal/mol)
C-C	vinyl radical ([CH]=C) + [CH2]OCC=CCF	96.9
C-O	allyl radical ([CH2]C=C) + [O]CC=CCF	70.3
C-O	C=CC[O] + [CH2]C=CCF	71.1
C-C	[CH2]OCC=C + [CH]=CCF	98.3
C-C	[CH]=CCOCC=C + [CH2]F	102.7
C-F	[CH2]C=CCOCC=C + fluorine atom ([F])	97.7
C-H	[CH]=CCOCC=CCF + hydrogen atom ([H])	111.2
C-H	C=[C]COCC=CCF + hydrogen atom ([H])	109.3
C-H	C=C[CH]OCC=CCF + hydrogen atom ([H])	80.3
C-H	C=CCO[CH]C=CCF + hydrogen atom ([H])	80.2
C-H	C=CCOC[C]=CCF + hydrogen atom ([H])	110.0
C-H	C=CCOCC=[C]CF + hydrogen atom ([H])	110.1
C-H	C=CCOCC=C[CH]F + hydrogen atom ([H])	84.5

C=CCOCC=CCN:

bond	radicals formed	enthalpy of homolysis (kcal/mol)
C-C	vinyl radical ([CH]=C) + [CH2]OCC=CCN	97.0
C-O	allyl radical ([CH2]C=C) + NCC=CC[O]	70.6
C-O	C=CC[O] + [CH2]C=CCN	70.9
C-C	[CH2]OCC=C + [CH]=CCN	97.6
C-C	[CH]=CCOCC=C + [CH2]N	93.8
C-N	[CH2]C=CCOCC=C + amino radical ([NH2])	71.1
C-H	[CH]=CCOCC=CCN + hydrogen atom ([H])	111.8
C-H	C=[C]COCC=CCN + hydrogen atom ([H])	109.1
C-H	C=C[CH]OCC=CCN + hydrogen atom ([H])	80.2
C-H	C=CCO[CH]C=CCN + hydrogen atom ([H])	81.3
C-H	C=CCOC[C]=CCN + hydrogen atom ([H])	109.5
C-H	C=CCOCC=[C]CN + hydrogen atom ([H])	108.2
C-H	C=CCOCC=C[CH]N + hydrogen atom ([H])	77.3
N-H	C=CCOCC=CC[NH] + hydrogen atom ([H])	99.9

C=CCOCC=CF:

bond	radicals formed	enthalpy of homolysis (kcal/mol)
C-C	vinyl radical ([CH]=C) + [CH2]OCC=CF	97.3
C-O	allyl radical ([CH2]C=C) + [O]CC=CF	71.2
C-O	C=CC[O] + [CH2]C=CF	70.7
C-C	[CH2]OCC=C + [CH]=CF	100.9
C-F	[CH]=CCOCC=C + fluorine atom ([F])	124.2
C-H	[CH]=CCOCC=CF + hydrogen atom ([H])	111.2
C-H	C=[C]COCC=CF + hydrogen atom ([H])	109.1
C-H	C=C[CH]OCC=CF + hydrogen atom ([H])	80.9
C-H	C=CCO[CH]C=CF + hydrogen atom ([H])	81.8
C-H	C=CCOC[C]=CF + hydrogen atom ([H])	112.6
C-H	C=CCOCC=[C]F + hydrogen atom ([H])	113.0